A relaxed molecule: calculated positions (Å); atoms in the order of the SMILES, hydrogens last

**C=C(C)C(=N)Cc1ccncc1**

Double bonds: C1=C2, C4=N5
Aromatic bonds: C7:C8, C7:C12, C8:C9, C9:N10, N10:C11, C11:C12

atom x y z
C1 -1.932 2.384 -0.815
C2 -1.904 1.540 0.225
C3 -2.925 1.601 1.321
C4 -0.860 0.495 0.350
N5 -0.908 -0.270 1.372
C6 0.190 0.408 -0.750
C7 1.204 -0.673 -0.527
C8 1.005 -1.964 -1.006
C9 1.959 -2.940 -0.748
N10 3.078 -2.720 -0.054
C11 3.262 -1.481 0.407
C12 2.367 -0.438 0.201
H13 -2.703 3.139 -0.888
H14 -1.205 2.350 -1.611
H15 -2.445 1.764 2.285
H16 -3.460 0.657 1.399
H17 -3.635 2.403 1.132
H18 -0.146 -0.947 1.354
H19 0.691 1.374 -0.825
H20 -0.322 0.245 -1.701
H21 0.118 -2.210 -1.575
H22 1.820 -3.948 -1.117
H23 4.171 -1.313 0.970
H24 2.576 0.544 0.605